Calculated forces (±0.009 eV/Å), one bond to hydrogen stretched or pressed. Atoms in the order of the SMILES, hydrogens last

| molecule | bond | relaxed length (Å) | length (Å) | force on H, away from its neighbour (eV/Å) | energy above the relaxed shape (eV) |
| --- | --- | --- | --- | --- | --- |
| NC(=O)/C=C/c1ccccc1 | C9–H18 | 1.081 | 1.297 | -4.188 | 0.553 |
| CN(C)c1ccc(P(C)C)[nH]1 | C10–H25 | 1.091 | 1.310 | -3.900 | 0.528 |
| CC(=O)O[C@H](CC=O)C[N+](=O)[O-] | C9–H20 | 1.083 | 1.191 | -2.761 | 0.164 |
| CN(C)NC(=O)NCF | N4–H16 | 1.014 | 1.217 | -4.575 | 0.575 |
| CC(=O)C[C@H]1C(=O)NC(=O)[C@@H]1C(=O)O | C1–H15 | 1.090 | 1.004 | 3.695 | 0.147 |
| O=C(O)CC(=O)/C=C/CCO | C9–H18 | 1.090 | 1.199 | -2.596 | 0.156 |